## Calculated isomers (isolated molecules, 298.15 K)

### C3H7ClN2 (±0.3 kcal/mol)

isomer: enthalpy above the lowest of these (kcal/mol)
- C[C@@]1(N)N[C@@H]1Cl: 12.1
- C/N=C(\Cl)CN: 0.0

### C11H12N2O5 (±0.3 kcal/mol)

- COCCC(=O)O/N=C/c1ccc([N+](=O)[O-])cc1: 0.0
- COCCC(=O)O/N=C\c1ccc([N+](=O)[O-])cc1: 2.3

### C13H20BClFNO3 (±0.3 kcal/mol)

- C#C[C@@H]1[C@@H](OCC)N[C@@H](Cl)[C@@]1(F)C(C)(C)C(=C)B(O)O: 4.9
- C#C[C@@H]1[C@@H](OCC)N[C@@H](Cl)[C@]1(F)C(C)(C)C(=C)B(O)O: 3.0
- C#C[C@@H]1[C@@H](OCC)N[C@H](Cl)[C@]1(F)C(C)(C)C(=C)B(O)O: 6.2
- C#C[C@@H]1[C@@H](OCC)N[C@H](Cl)[C@@]1(F)C(C)(C)C(=C)B(O)O: 0.0

### C15H9N5O3S (±1 kcal/mol)

- CS(=O)(=O)c1c(C#Cc2ccnnn2)c(C=O)cc2nccnc12: 76.6
- O=C(O)c1nncc2c(COc3cc4nnsc4cn3)cccc12: 0.0

### C7H7ClN2O (±0.5 kcal/mol)

- CC(=O)Nc1cnccc1Cl: 8.5
- ClCc1ccnc([C@@H]2CO2)n1: 46.9
- CC(=O)Nc1ncccc1Cl: 5.6
- CC(=O)Cc1nccc(Cl)n1: 17.2
- CC(=O)Nc1ccc(Cl)nc1: 7.1
- CC(=O)Nc1cc(Cl)ccn1: 1.5
- CC(=O)Nc1cccc(Cl)n1: 0.0
- CC(=O)Nc1ccc(Cl)cn1: 2.5
- CC(=O)Nc1cncc(Cl)c1: 9.0
- CC(=O)Nc1ccnc(Cl)c1: 5.2
- CC(=O)Nc1cccnc1Cl: 5.0
- CC(=O)Nc1ccncc1Cl: 6.2

### C17H22F3N (±0.3 kcal/mol)

- C[C@@H]1[C@@H]2C[C@@H]2[C@H](C(F)(F)F)CC[C@H]1N(C)c1ccccc1: 0.0
- C[C@@H]1[C@@H]2C[C@H]2[C@@H](C(F)(F)F)CC[C@@H]1N(C)c1ccccc1: 10.4
- C[C@@H]1[C@@H]2C[C@@H]2[C@H](C(F)(F)F)CC[C@@H]1N(C)c1ccccc1: 4.1
- C[C@@H]1[C@@H]2C[C@@H]2[C@@H](C(F)(F)F)CC[C@H]1N(C)c1ccccc1: 0.5

### C14H18F3N (±0.3 kcal/mol)

- C/N=C(\CC(C)(C)C)c1ccc(C(F)(F)F)cc1: 0.0
- C/N=C(/CC(C)(C)C)c1ccc(C(F)(F)F)cc1: 0.7

### C13H19N7O (±0.3 kcal/mol)

- O=C(c1nc[nH]n1)[C@@H]1CNCC[C@H]1CCCc1ncn[nH]1: 3.0
- O=C(c1nc[nH]n1)[C@@H]1CNCC[C@@H]1CCCc1ncn[nH]1: 0.0